Acidities (calculated, isolated molecules, 298.15 K):

COc1ccc2cc(CO)oc2c1 (±0.02 eV)

| ion formed | atom | deprotonation enthalpy (eV) |
| --- | --- | --- |
| COc1ccc2cc(C[O-])oc2c1 | O | 15.880 |

CC(=O)NCC(=O)NCN (±0.02 eV)

| ion formed | atom | deprotonation enthalpy (eV) |
| --- | --- | --- |
| CC(=O)[N-]CC(=O)NCN | N | 14.967 |
| CC(=O)NCC(=O)[N-]CN | N | 15.067 |
| CC(=O)N[CH-]C(=O)NCN | C | 15.671 |
| [CH2-]C(=O)NCC(=O)NCN | C | 15.715 |

C=CC(OC(C)=O)c1cccs1 (±0.02 eV)

| ion formed | atom | deprotonation enthalpy (eV) |
| --- | --- | --- |
| C=CC(OC([CH2-])=O)c1cccs1 | C | 15.850 |

CN(C)C1CC(C(C)(C)C)CCC1=O (±0.03 eV)

| ion formed | atom | deprotonation enthalpy (eV) |
| --- | --- | --- |
| CN(C)[C-]1CC(C(C)(C)C)CCC1=O | C | 15.730 |
| CN(C)C1CC(C(C)(C)C)C[CH-]C1=O | C | 15.795 |

C#CO (±0.016 eV)

| ion formed | atom | deprotonation enthalpy (eV) |
| --- | --- | --- |
| C#C[O-] | O | 14.402 |
| [C-]#CO | C | 16.567 |

O=C(Nc1ncsn1)c1cccc(SC23CCCC2COC3)c1 (±0.03 eV)

| ion formed | atom | deprotonation enthalpy (eV) |
| --- | --- | --- |
| O=C([N-]c1ncsn1)c1cccc(SC23CCCC2COC3)c1 | N | 14.564 |